# Bond dissociation enthalpy by substituent, calculated (gas phase, 298.15 K, ±0.02 eV)

| substituent | molecule | product | bond dissociation enthalpy (eV) |
| --- | --- | --- | --- |
| tert-butyl | CC(C)(C)c1cc([N+](=O)[O-])on1 | CC(C)(C)c1[c]c([N+](=O)[O-])on1 + [H] | 5.305 |
| 4-methylphenyl | Cc1ccc(-c2cc([N+](=O)[O-])on2)cc1 | Cc1ccc(-c2[c]c([N+](=O)[O-])on2)cc1 + [H] | 5.306 |
| ethyl | CCc1cc([N+](=O)[O-])on1 | CCc1[c]c([N+](=O)[O-])on1 + [H] | 5.319 |
| amino | Nc1cc([N+](=O)[O-])on1 | Nc1[c]c([N+](=O)[O-])on1 + [H] | 5.327 |
| aminomethyl | NCc1cc([N+](=O)[O-])on1 | NCc1[c]c([N+](=O)[O-])on1 + [H] | 5.353 |
| propynyl | CC#Cc1cc([N+](=O)[O-])on1 | CC#Cc1[c]c([N+](=O)[O-])on1 + [H] | 5.364 |
| methoxy | COc1cc([N+](=O)[O-])on1 | COc1[c]c([N+](=O)[O-])on1 + [H] | 5.379 |
| chloro | O=[N+]([O-])c1cc(Cl)no1 | O=[N+]([O-])c1[c]c(Cl)no1 + [H] | 5.398 |
| methoxycarbonyl | COC(=O)c1cc([N+](=O)[O-])on1 | COC(=O)c1[c]c([N+](=O)[O-])on1 + [H] | 5.412 |
| acetyl | CC(=O)c1cc([N+](=O)[O-])on1 | CC(=O)c1[c]c([N+](=O)[O-])on1 + [H] | 5.412 |
| methylsulfonyl | CS(=O)(=O)c1cc([N+](=O)[O-])on1 | CS(=O)(=O)c1[c]c([N+](=O)[O-])on1 + [H] | 5.433 |
| methylsulfinyl | CS(=O)c1cc([N+](=O)[O-])on1 | CS(=O)c1[c]c([N+](=O)[O-])on1 + [H] | 5.435 |

| substituent | molecule | product | bond dissociation enthalpy (eV) |
| --- | --- | --- | --- |
| H | NC(=S)Nc1ccc(N)cc1 | NC(=S)[N]c1ccc(N)cc1 + [H] | 3.777 |
| 2-hydroxyethyl | Nc1ccc(NC(=S)NCCO)cc1 | Nc1ccc([N]C(=S)NCCO)cc1 + [H] | 3.790 |
| chloromethyl | Nc1ccc(NC(=S)NCCl)cc1 | Nc1ccc([N]C(=S)NCCl)cc1 + [H] | 3.794 |
| mercapto | Nc1ccc(NC(=S)NS)cc1 | Nc1ccc([N]C(=S)NS)cc1 + [H] | 3.795 |
| cyclobutyl | Nc1ccc(NC(=S)NC2CCC2)cc1 | Nc1ccc([N]C(=S)NC2CCC2)cc1 + [H] | 3.800 |
| trimethylsilyl | C[Si](C)(C)NC(=S)Nc1ccc(N)cc1 | C[Si](C)(C)NC(=S)[N]c1ccc(N)cc1 + [H] | 3.805 |